Enthalpies of homolysis, calculated (isolated molecules, 298.15 K, from a machine-learned potential, ±0.5 kcal/mol):

**C1CNC2CCNC2C1**

bond: radicals formed; enthalpy of homolysis (kcal/mol)
N-H: C1CNC2CC[N]C2C1 + [H]; 92.0
C-H: [CH]1CCC2NCCC2N1 + [H]; 92.3
C-H: C1CN[C]2CCNC2C1 + [H]; 92.6
C-H: C1CNC2CCN[C]2C1 + [H]; 92.6
C-H: [CH]1CC2NCCCC2N1 + [H]; 93.1
N-H: C1C[N]C2CCNC2C1 + [H]; 95.8
C-H: [CH]1CCNC2CCNC12 + [H]; 99.0
C-H: [CH]1CNC2CCCNC12 + [H]; 99.2
C-H: [CH]1CNC2CCNC2C1 + [H]; 99.9

**C1CNC2CCOC2C1**

C-H: [CH]1CCC2OCCC2N1 + [H]; 92.0
C-H: [CH]1CC2NCCCC2O1 + [H]; 93.3
C-H: C1CNC2CCO[C]2C1 + [H]; 93.4
C-H: C1CN[C]2CCOC2C1 + [H]; 93.5
N-H: C1C[N]C2CCOC2C1 + [H]; 94.8
C-H: [CH]1COC2CCCNC12 + [H]; 99.2
C-H: [CH]1CCNC2CCOC12 + [H]; 99.8
C-H: [CH]1CNC2CCOC2C1 + [H]; 101.2

**C1CNC2CCSC2C1**

C-H: [CH]1CC2NCCCC2S1 + [H]; 89.8
C-H: C1CNC2CCS[C]2C1 + [H]; 90.4
C-H: C1CN[C]2CCSC2C1 + [H]; 90.5
C-H: [CH]1CCC2SCCC2N1 + [H]; 91.2
N-H: C1C[N]C2CCSC2C1 + [H]; 93.9
C-H: [CH]1CSC2CCCNC12 + [H]; 98.5
C-H: [CH]1CCNC2CCSC12 + [H]; 100.1
C-H: [CH]1CNC2CCSC2C1 + [H]; 100.3

**C1CNC2CNC2C1**

C-H: [CH]1CCC2NCC2N1 + [H]; 93.5
N-H: C1C[N]C2CNC2C1 + [H]; 94.0
C-H: C1CNC2CN[C]2C1 + [H]; 94.2
N-H: C1CNC2C[N]C2C1 + [H]; 95.0
C-H: [CH]1NC2CCCNC12 + [H]; 95.1
C-H: C1CN[C]2CNC2C1 + [H]; 95.4
C-H: [CH]1CCNC2CNC12 + [H]; 97.6
C-H: [CH]1CNC2CNC2C1 + [H]; 99.4

**C1CNC2COC2C1**

C-H: [CH]1CCC2OCC2N1 + [H]; 90.5
N-H: C1C[N]C2COC2C1 + [H]; 93.6
C-H: C1CNC2CO[C]2C1 + [H]; 94.8
C-H: C1CN[C]2COC2C1 + [H]; 95.4
C-H: [CH]1OC2CCCNC12 + [H]; 96.2
C-H: [CH]1CNC2COC2C1 + [H]; 97.5
C-H: [CH]1CCNC2COC12 + [H]; 97.6

**C1CNC2COCC2C1**

C-H: C1CN[C]2COCC2C1 + [H]; 92.4
C-H: [CH]1CCC2COCC2N1 + [H]; 94.1
C-H: [CH]1OCC2CCCNC12 + [H]; 94.2
C-H: [CH]1OCC2NCCCC12 + [H]; 94.2
N-H: C1C[N]C2COCC2C1 + [H]; 95.3
C-H: C1CNC2COC[C]2C1 + [H]; 97.7
C-H: [CH]1CCNC2COCC12 + [H]; 97.9
C-H: [CH]1CNC2COCC2C1 + [H]; 99.3

**C1CNC2NCSC2C1**

C-H: [CH]1NC2NCCCC2S1 + [H]; 88.5
C-H: C1CNC2NCS[C]2C1 + [H]; 90.3
C-H: C1CN[C]2NCSC2C1 + [H]; 91.9
C-H: [CH]1CCC2SCNC2N1 + [H]; 93.0
N-H: C1CNC2[N]CSC2C1 + [H]; 93.5
N-H: C1C[N]C2NCSC2C1 + [H]; 96.2
C-H: [CH]1CCNC2NCSC12 + [H]; 98.8
C-H: [CH]1CNC2NCSC2C1 + [H]; 100.1

**C1CNC2OCC2C1**

C-H: [CH]1CCC2COC2N1 + [H]; 89.0
C-H: C1CN[C]2OCC2C1 + [H]; 93.5
C-H: [CH]1OC2NCCCC12 + [H]; 93.9
C-H: [CH]1CCNC2OCC12 + [H]; 94.4
C-H: [CH]1CNC2OCC2C1 + [H]; 94.8
N-H: C1C[N]C2OCC2C1 + [H]; 96.9
C-H: C1CNC2OC[C]2C1 + [H]; 100.8